Conformers of CC(=O)N[C@H]1NCSC[C@@]1(C#Cc1cc(C(C)C)n[nH]1)NN (computed, gas phase, atoms numbered as in the SMILES, hydrogens last, machine-learned potential, ±0.1 kcal/mol):

| conformer | shape | relative energy (kcal/mol) |
| --- | --- | --- |
| 1 | C1-C2-N4-C5 163°; C2-N4-C5-N6 139°; C14-C15-C16-C17 164°; C9-C10-N21-N22 -56°; C10-N21-N22-H43 -145°; N4 on C5 equatorial; C11 on C10 equatorial; N21 on C10 axial; hydrogen bond N20-H···O3 2.03 Å | 0.00 |
| 2 | C1-C2-N4-C5 172°; C2-N4-C5-N6 136°; C14-C15-C16-C17 -98°; C9-C10-N21-N22 -170°; C10-N21-N22-H43 37°; N4 on C5 axial; C11 on C10 axial; N21 on C10 equatorial; hydrogen bond N22-H···O3 2.09 Å | 4.87 |
| 3 | C1-C2-N4-C5 175°; C2-N4-C5-N6 103°; C14-C15-C16-C17 -113°; C9-C10-N21-N22 -68°; C10-N21-N22-H43 38°; N4 on C5 equatorial; C11 on C10 equatorial; N21 on C10 axial | 4.90 |
| 4 | C1-C2-N4-C5 170°; C2-N4-C5-N6 126°; C14-C15-C16-C17 113°; C9-C10-N21-N22 -166°; C10-N21-N22-H43 70°; hydrogen bond N20-H···O3 1.97 Å | 6.61 |
| 5 | C1-C2-N4-C5 179°; C2-N4-C5-N6 138°; C14-C15-C16-C17 -104°; C9-C10-N21-N22 -172°; C10-N21-N22-H43 -124°; N4 on C5 axial; C11 on C10 axial; N21 on C10 equatorial; hydrogen bond N22-H···O3 2.26 Å | 8.01 |